Effects of one substituent (calculated, isolated molecules, 298.15 K, ±0.5 kcal/mol):

Bond dissociation enthalpy

substituent: molecule | product | bond dissociation enthalpy (kcal/mol)
- acetamido: CC(=O)NCOc1cccc(O)c1 | CC(=O)NCOc1[c]c(O)ccc1 + [H] | 113.3
- dimethylamino: CN(C)COc1cccc(O)c1 | CN(C)COc1[c]c(O)ccc1 + [H] | 113.6
- amino: NCOc1cccc(O)c1 | NCOc1[c]c(O)ccc1 + [H] | 113.6
- methoxycarbonyl: COC(=O)COc1cccc(O)c1 | COC(=O)COc1[c]c(O)ccc1 + [H] | 113.7
- formyl: O=CCOc1cccc(O)c1 | O=CCOc1[c]c(O)ccc1 + [H] | 113.8
- cyclopropyl: Oc1cccc(OCC2CC2)c1 | Oc1[c]c(OCC2CC2)ccc1 + [H] | 113.9
- benzyl: Oc1cccc(OCCc2ccccc2)c1 | Oc1[c]c(OCCc2ccccc2)ccc1 + [H] | 113.9
- methyl: CCOc1cccc(O)c1 | CCOc1[c]c(O)ccc1 + [H] | 114.0
- ethyl: CCCOc1cccc(O)c1 | CCCOc1[c]c(O)ccc1 + [H] | 114.0
- isopropyl: CC(C)COc1cccc(O)c1 | CC(C)COc1[c]c(O)ccc1 + [H] | 114.0
- tert-butyl: CC(C)(C)COc1cccc(O)c1 | CC(C)(C)COc1[c]c(O)ccc1 + [H] | 114.0
- aminomethyl: NCCOc1cccc(O)c1 | NCCOc1[c]c(O)ccc1 + [H] | 114.0
- carbamoyl: NC(=O)COc1cccc(O)c1 | NC(=O)COc1[c]c(O)ccc1 + [H] | 114.1
- hydroxy: OCOc1cccc(O)c1 | OCOc1[c]c(O)ccc1 + [H] | 114.2
- methylsulfonyl: CS(=O)(=O)COc1cccc(O)c1 | CS(=O)(=O)COc1[c]c(O)ccc1 + [H] | 114.2
- methylthio: CSCOc1cccc(O)c1 | CSCOc1[c]c(O)ccc1 + [H] | 114.3
- carboxy: O=C(O)COc1cccc(O)c1 | O=C(O)COc1[c]c(O)ccc1 + [H] | 114.5
- fluoro: Oc1cccc(OCF)c1 | Oc1[c]c(OCF)ccc1 + [H] | 114.5
- acetyl: CC(=O)COc1cccc(O)c1 | CC(=O)COc1[c]c(O)ccc1 + [H] | 115.3
- methoxy: COCOc1cccc(O)c1 | COCOc1[c]c(O)ccc1 + [H] | 115.5

- 4-aminophenyl: Nc1ccc(C(Br)CC(F)F)cc1 | Nc1ccc([CH]CC(F)F)cc1 + [Br] | 58.5
- methoxycarbonyl: COC(=O)C(Br)CC(F)F | COC(=O)[CH]CC(F)F + [Br] | 61.6
- dimethylphosphino: CP(C)C(Br)CC(F)F | CP(C)[CH]CC(F)F + [Br] | 66.7
- methylsulfonyl: CS(=O)(=O)C(Br)CC(F)F | CS(=O)(=O)[CH]CC(F)F + [Br] | 67.0
- carboxymethyl: O=C(O)CC(Br)CC(F)F | O=C(O)C[CH]CC(F)F + [Br] | 69.4
- H: FC(F)CCBr | [CH2]CC(F)F + [Br] | 70.5

Proton affinity

substituent: molecule | product | proton affinity (kcal/mol)
- nitro: O=[N+]([O-])c1cnc(F)cn1 | O=[N+]([O-])c1c[nH+]c(F)cn1 | 185.6
- cyano: N#Cc1cnc(F)cn1 | N#Cc1c[nH+]c(F)cn1 | 186.2
- trifluoromethyl: Fc1cnc(C(F)(F)F)cn1 | Fc1cnc(C(F)(F)F)c[nH+]1 | 190.2
- methylsulfonyl: CS(=O)(=O)c1cnc(F)cn1 | CS(=O)(=O)c1c[nH+]c(F)cn1 | 192.5
- carboxy: O=C(O)c1cnc(F)cn1 | O=C(O)c1c[nH+]c(F)cn1 | 193.8
- chloro: Fc1cnc(Cl)cn1 | Fc1cnc(Cl)c[nH+]1 | 194.0
- acetyl: CC(=O)c1cnc(F)cn1 | CC(=O)c1c[nH+]c(F)cn1 | 197.4
- carbamoyl: NC(=O)c1cnc(F)cn1 | NC(=O)c1c[nH+]c(F)cn1 | 197.8
- H: Fc1cnccn1 | Fc1cncc[nH+]1 | 198.4
- hydroxy: Oc1cnc(F)cn1 | Oc1c[nH+]c(F)cn1 | 200.0
- acetoxy: CC(=O)Oc1cnc(F)cn1 | CC(=O)Oc1c[nH+]c(F)cn1 | 201.3
- methylthio: CSc1cnc(F)cn1 | CSc1c[nH+]c(F)cn1 | 203.5
- ethyl: CCc1cnc(F)cn1 | CCc1c[nH+]c(F)cn1 | 203.6
- methoxy: COc1cnc(F)cn1 | COc1c[nH+]c(F)cn1 | 203.8
- hydroxymethyl: OCc1cnc(F)cn1 | OCc1c[nH+]c(F)cn1 | 204.2
- cyclopropyl: Fc1cnc(C2CC2)cn1 | Fc1cnc(C2CC2)c[nH+]1 | 205.3
- tert-butyl: CC(C)(C)c1cnc(F)cn1 | CC(C)(C)c1c[nH+]c(F)cn1 | 205.7
- acetamido: CC(=O)Nc1cnc(F)cn1 | CC(=O)Nc1c[nH+]c(F)cn1 | 206.3
- amino: Nc1cnc(F)cn1 | Nc1c[nH+]c(F)cn1 | 206.6
- aminomethyl: NCc1cnc(F)cn1 | NCc1c[nH+]c(F)cn1 | 207.5